Proton affinities, calculated (isolated molecules, 298.15 K, ±3 kJ/mol):

**O=C(O)C(Cc1ccc([N+](=O)[O-])cc1)C(F)F**

{"ion_formed": "O=[N+]([O-])c1ccc(CC(C(O)=[OH+])C(F)F)cc1", "atom": "O", "proton_affinity_kj_per_mol": 781}

**O=C(O)C(Cc1ccc([N+](=O)[O-])cc1)C1CC1**

{"ion_formed": "O=[N+]([O-])c1ccc(CC(C(O)=[OH+])C2CC2)cc1", "atom": "O", "proton_affinity_kj_per_mol": 815}

**O=C(O)C(Cc1cccs1)C(F)(F)F**

{"ion_formed": "OC(=[OH+])C(Cc1cccs1)C(F)(F)F", "atom": "O", "proton_affinity_kj_per_mol": 797}
{"ion_formed": "O=C([OH2+])C(Cc1cccs1)C(F)(F)F", "atom": "O", "proton_affinity_kj_per_mol": 722}